Computed heats of reaction (isolated molecules, 298.15 K, machine-learned potential, ±3 kJ/mol):

{"reaction": "COC=CF + hydrogen chloride, Cl → COCC(F)Cl", "delta_h_kj_per_mol": -68, "gibbs_energy_of_reaction_kj_per_mol": -26}
{"reaction": "COCC(F)(Cl)Cl + hydrogen chloride, Cl → COCC(F)Cl + chlorine, ClCl", "delta_h_kj_per_mol": 111, "gibbs_energy_of_reaction_kj_per_mol": 107}
{"reaction": "CC(F)Cl + dimethyl ether, COC → COCC(F)Cl + methane, C", "delta_h_kj_per_mol": -11, "gibbs_energy_of_reaction_kj_per_mol": -6}
{"reaction": "CCOC + FCCl → COCC(F)Cl + methane, C", "delta_h_kj_per_mol": -24, "gibbs_energy_of_reaction_kj_per_mol": -16}
{"reaction": "COC(Cl)C(F)Cl + hydrogen chloride, Cl → COCC(F)Cl + chlorine, ClCl", "delta_h_kj_per_mol": 130, "gibbs_energy_of_reaction_kj_per_mol": 127}
{"reaction": "COCC(O)F + hydrogen chloride, Cl → COCC(F)Cl + water, O", "delta_h_kj_per_mol": 19, "gibbs_energy_of_reaction_kj_per_mol": 14}
{"reaction": "ONC(Cl)CCCl → ON=C(Cl)CCCl + hydrogen, [H][H]", "delta_h_kj_per_mol": 72, "gibbs_energy_of_reaction_kj_per_mol": 34}
{"reaction": "OCCC(Cl)=NO + hydrogen chloride, Cl → ON=C(Cl)CCCl + water, O", "delta_h_kj_per_mol": -20, "gibbs_energy_of_reaction_kj_per_mol": -24}
{"reaction": "CCC(Cl)=NO + chloromethane, CCl → ON=C(Cl)CCCl + methane, C", "delta_h_kj_per_mol": -14, "gibbs_energy_of_reaction_kj_per_mol": -8}
{"reaction": "ON=C(Cl)CC(Cl)Cl + hydrogen chloride, Cl → ON=C(Cl)CCCl + chlorine, ClCl", "delta_h_kj_per_mol": 111, "gibbs_energy_of_reaction_kj_per_mol": 108}
{"reaction": "CC(Cl)=NO + chloroethane, CCCl → ON=C(Cl)CCCl + methane, C", "delta_h_kj_per_mol": -5, "gibbs_energy_of_reaction_kj_per_mol": 4}
{"reaction": "C=CC(Cl)=NO + hydrogen chloride, Cl → ON=C(Cl)CCCl", "delta_h_kj_per_mol": -51, "gibbs_energy_of_reaction_kj_per_mol": -8}
{"reaction": "ON=C(Cl)C(Cl)CCl + hydrogen chloride, Cl → ON=C(Cl)CCCl + chlorine, ClCl", "delta_h_kj_per_mol": 112, "gibbs_energy_of_reaction_kj_per_mol": 110}
{"reaction": "CC(=O)OCS + NCS → NC(S)C(=O)OCS + methane, C", "delta_h_kj_per_mol": -8, "gibbs_energy_of_reaction_kj_per_mol": 4}
{"reaction": "NC(S)C(=O)OC(S)Cl + hydrogen chloride, Cl → NC(S)C(=O)OCS + chlorine, ClCl", "delta_h_kj_per_mol": 108, "gibbs_energy_of_reaction_kj_per_mol": 106}
{"reaction": "NC(S)C(=O)O + OCS → NC(S)C(=O)OCS + water, O", "delta_h_kj_per_mol": -11, "gibbs_energy_of_reaction_kj_per_mol": -4}
{"reaction": "NC(S)(Cl)C(=O)OCS + hydrogen chloride, Cl → NC(S)C(=O)OCS + chlorine, ClCl", "delta_h_kj_per_mol": 115, "gibbs_energy_of_reaction_kj_per_mol": 111}
{"reaction": "CC(N)S + O=COCS → NC(S)C(=O)OCS + methane, C", "delta_h_kj_per_mol": -27, "gibbs_energy_of_reaction_kj_per_mol": -18}
{"reaction": "CC(C)C(C)C(Cl)CCN + hydrogen chloride, Cl → CC(C)C(C)CCCN + chlorine, ClCl", "delta_h_kj_per_mol": 133, "gibbs_energy_of_reaction_kj_per_mol": 127}
{"reaction": "CC(CCCN)C(C)(C)Cl + hydrogen chloride, Cl → CC(C)C(C)CCCN + chlorine, ClCl", "delta_h_kj_per_mol": 140, "gibbs_energy_of_reaction_kj_per_mol": 135}
{"reaction": "ethane, CC + CC(C)CCCCN → CC(C)C(C)CCCN + methane, C", "delta_h_kj_per_mol": -9, "gibbs_energy_of_reaction_kj_per_mol": -5}
{"reaction": "CC(C)CCCN + propane, CCC → CC(C)C(C)CCCN + methane, C", "delta_h_kj_per_mol": -10, "gibbs_energy_of_reaction_kj_per_mol": -2}
{"reaction": "CCC(COC)=NO + water, O → CCC(=O)COC + hydroxylamine, NO", "delta_h_kj_per_mol": 45, "gibbs_energy_of_reaction_kj_per_mol": 37}
{"reaction": "propane, CCC + COCC=O → CCC(=O)COC + methane, C", "delta_h_kj_per_mol": -45, "gibbs_energy_of_reaction_kj_per_mol": -38}
{"reaction": "CCC(O)(COC)OC → CCC(=O)COC + methanol, CO", "delta_h_kj_per_mol": 37, "gibbs_energy_of_reaction_kj_per_mol": -19}
{"reaction": "CCC(=O)COCCl + hydrogen chloride, Cl → CCC(=O)COC + chlorine, ClCl", "delta_h_kj_per_mol": 132, "gibbs_energy_of_reaction_kj_per_mol": 128}
{"reaction": "CCC(COC)=NC + water, O → CCC(=O)COC + methylamine, CN", "delta_h_kj_per_mol": -2, "gibbs_energy_of_reaction_kj_per_mol": -8}
{"reaction": "CCC(O)(O)COC → CCC(=O)COC + water, O", "delta_h_kj_per_mol": 28, "gibbs_energy_of_reaction_kj_per_mol": -24}
{"reaction": "CCC(O)(C#N)COC → CCC(=O)COC + hydrogen cyanide, C#N", "delta_h_kj_per_mol": 56, "gibbs_energy_of_reaction_kj_per_mol": 6}
{"reaction": "COCC(=O)C(C)Cl + hydrogen chloride, Cl → CCC(=O)COC + chlorine, ClCl", "delta_h_kj_per_mol": 116, "gibbs_energy_of_reaction_kj_per_mol": 112}
{"reaction": "Nc1c(CO)cnnc1Cl + hydrogen chloride, Cl → Nc1cnncc1CO + chlorine, ClCl", "delta_h_kj_per_mol": 126, "gibbs_energy_of_reaction_kj_per_mol": 124}
{"reaction": "Nc1cnncc1C=O + hydrogen, [H][H] → Nc1cnncc1CO", "delta_h_kj_per_mol": -56, "gibbs_energy_of_reaction_kj_per_mol": -19}
{"reaction": "methanol, CO + Cc1cnncc1N → Nc1cnncc1CO + methane, C", "delta_h_kj_per_mol": -25, "gibbs_energy_of_reaction_kj_per_mol": -15}
{"reaction": "Nc1cnnc(Cl)c1CO + hydrogen chloride, Cl → Nc1cnncc1CO + chlorine, ClCl", "delta_h_kj_per_mol": 122, "gibbs_energy_of_reaction_kj_per_mol": 120}
{"reaction": "Nc1cnnc([N+](=O)[O-])c1CO + water, O → Nc1cnncc1CO + nitric acid, O[N+](=O)[O-]", "delta_h_kj_per_mol": 107, "gibbs_energy_of_reaction_kj_per_mol": 102}
{"reaction": "Nc1c(CO)cnnc1[N+](=O)[O-] + water, O → Nc1cnncc1CO + nitric acid, O[N+](=O)[O-]", "delta_h_kj_per_mol": 116, "gibbs_energy_of_reaction_kj_per_mol": 109}
{"reaction": "Nc1cnncc1C(O)Cl + hydrogen chloride, Cl → Nc1cnncc1CO + chlorine, ClCl", "delta_h_kj_per_mol": 130, "gibbs_energy_of_reaction_kj_per_mol": 126}
{"reaction": "CSc1nc(Cl)co1 + hydrogen chloride, Cl → CSc1ncco1 + chlorine, ClCl", "delta_h_kj_per_mol": 111, "gibbs_energy_of_reaction_kj_per_mol": 109}
{"reaction": "CSc1ncc([N+](=O)[O-])o1 + water, O → CSc1ncco1 + nitric acid, O[N+](=O)[O-]", "delta_h_kj_per_mol": 96, "gibbs_energy_of_reaction_kj_per_mol": 91}
{"reaction": "CSc1ncc(Cl)o1 + hydrogen chloride, Cl → CSc1ncco1 + chlorine, ClCl", "delta_h_kj_per_mol": 105, "gibbs_energy_of_reaction_kj_per_mol": 103}
{"reaction": "CS(=O)c1ncco1 + water, O → CSc1ncco1 + hydrogen peroxide, OO", "delta_h_kj_per_mol": 181, "gibbs_energy_of_reaction_kj_per_mol": 176}
{"reaction": "ClCSc1ncco1 + hydrogen chloride, Cl → CSc1ncco1 + chlorine, ClCl", "delta_h_kj_per_mol": 104, "gibbs_energy_of_reaction_kj_per_mol": 101}
{"reaction": "CSc1nc([N+](=O)[O-])co1 + water, O → CSc1ncco1 + nitric acid, O[N+](=O)[O-]", "delta_h_kj_per_mol": 105, "gibbs_energy_of_reaction_kj_per_mol": 100}
{"reaction": "O=[N+]([O-])c1ccoc1C1CCN1 + water, O → c1coc(C2CCN2)c1 + nitric acid, O[N+](=O)[O-]", "delta_h_kj_per_mol": 118, "gibbs_energy_of_reaction_kj_per_mol": 110}
{"reaction": "Clc1coc(C2CCN2)c1 + hydrogen chloride, Cl → c1coc(C2CCN2)c1 + chlorine, ClCl", "delta_h_kj_per_mol": 111, "gibbs_energy_of_reaction_kj_per_mol": 109}
{"reaction": "ClC1CNC1c1ccco1 + hydrogen chloride, Cl → c1coc(C2CCN2)c1 + chlorine, ClCl", "delta_h_kj_per_mol": 127, "gibbs_energy_of_reaction_kj_per_mol": 125}
{"reaction": "Clc1ccoc1C1CCN1 + hydrogen chloride, Cl → c1coc(C2CCN2)c1 + chlorine, ClCl", "delta_h_kj_per_mol": 106, "gibbs_energy_of_reaction_kj_per_mol": 103}
{"reaction": "ClC1(c2ccco2)CCN1 + hydrogen chloride, Cl → c1coc(C2CCN2)c1 + chlorine, ClCl", "delta_h_kj_per_mol": 141, "gibbs_energy_of_reaction_kj_per_mol": 138}
{"reaction": "O=[N+]([O-])c1coc(C2CCN2)c1 + water, O → c1coc(C2CCN2)c1 + nitric acid, O[N+](=O)[O-]", "delta_h_kj_per_mol": 117, "gibbs_energy_of_reaction_kj_per_mol": 112}
{"reaction": "CN(C)c1ncc([N+](=O)[O-])[nH]1 + water, O → CN(C)c1ncc[nH]1 + nitric acid, O[N+](=O)[O-]", "delta_h_kj_per_mol": 132, "gibbs_energy_of_reaction_kj_per_mol": 126}
{"reaction": "CN(CCl)c1ncc[nH]1 + hydrogen chloride, Cl → CN(C)c1ncc[nH]1 + chlorine, ClCl", "delta_h_kj_per_mol": 140, "gibbs_energy_of_reaction_kj_per_mol": 137}
{"reaction": "CN(C)c1nc([N+](=O)[O-])c[nH]1 + water, O → CN(C)c1ncc[nH]1 + nitric acid, O[N+](=O)[O-]", "delta_h_kj_per_mol": 125, "gibbs_energy_of_reaction_kj_per_mol": 120}
{"reaction": "CN(C)c1ncc(Cl)[nH]1 + hydrogen chloride, Cl → CN(C)c1ncc[nH]1 + chlorine, ClCl", "delta_h_kj_per_mol": 110, "gibbs_energy_of_reaction_kj_per_mol": 108}
{"reaction": "CN(C)c1nc(Cl)c[nH]1 + hydrogen chloride, Cl → CN(C)c1ncc[nH]1 + chlorine, ClCl", "delta_h_kj_per_mol": 118, "gibbs_energy_of_reaction_kj_per_mol": 117}
{"reaction": "CCN(C)C + O=CNO → CN(C)CC(=O)NO + methane, C", "delta_h_kj_per_mol": -46, "gibbs_energy_of_reaction_kj_per_mol": -37}
{"reaction": "CC(=O)NO + trimethylamine, CN(C)C → CN(C)CC(=O)NO + methane, C", "delta_h_kj_per_mol": -19, "gibbs_energy_of_reaction_kj_per_mol": -12}
{"reaction": "CN(C)CC(=O)O + hydroxylamine, NO → CN(C)CC(=O)NO + water, O", "delta_h_kj_per_mol": -19, "gibbs_energy_of_reaction_kj_per_mol": -14}
{"reaction": "CN(CCl)CC(=O)NO + hydrogen chloride, Cl → CN(C)CC(=O)NO + chlorine, ClCl", "delta_h_kj_per_mol": 137, "gibbs_energy_of_reaction_kj_per_mol": 136}
{"reaction": "CN(C)C(Cl)C(=O)NO + hydrogen chloride, Cl → CN(C)CC(=O)NO + chlorine, ClCl", "delta_h_kj_per_mol": 129, "gibbs_energy_of_reaction_kj_per_mol": 128}
{"reaction": "CC(C)(Cl)OC(=O)CC#N + hydrogen chloride, Cl → CC(C)OC(=O)CC#N + chlorine, ClCl", "delta_h_kj_per_mol": 118, "gibbs_energy_of_reaction_kj_per_mol": 113}
{"reaction": "hydrogen cyanide, C#N + CCC(=O)OC(C)C → CC(C)OC(=O)CC#N + methane, C", "delta_h_kj_per_mol": -22, "gibbs_energy_of_reaction_kj_per_mol": -20}
{"reaction": "CC(C)OC(=O)CC(N)=O → CC(C)OC(=O)CC#N + water, O", "delta_h_kj_per_mol": 91, "gibbs_energy_of_reaction_kj_per_mol": 41}
{"reaction": "2-propanol, CC(C)O + N#CCC(=O)O → CC(C)OC(=O)CC#N + water, O", "delta_h_kj_per_mol": -24, "gibbs_energy_of_reaction_kj_per_mol": -17}
{"reaction": "acetonitrile, CC#N + CC(=O)OC(C)C → CC(C)OC(=O)CC#N + methane, C", "delta_h_kj_per_mol": 11, "gibbs_energy_of_reaction_kj_per_mol": 18}
{"reaction": "CC(C)OC(=O)C(Cl)C#N + hydrogen chloride, Cl → CC(C)OC(=O)CC#N + chlorine, ClCl", "delta_h_kj_per_mol": 84, "gibbs_energy_of_reaction_kj_per_mol": 81}
{"reaction": "CCCSC + CCOO → CSCCCCOO + methane, C", "delta_h_kj_per_mol": -10, "gibbs_energy_of_reaction_kj_per_mol": 6}
{"reaction": "CSCCCCO + water, O → CSCCCCOO + hydrogen, [H][H]", "delta_h_kj_per_mol": 316, "gibbs_energy_of_reaction_kj_per_mol": 328}
{"reaction": "CCCCOO + dimethyl sulfide, CSC → CSCCCCOO + methane, C", "delta_h_kj_per_mol": -13, "gibbs_energy_of_reaction_kj_per_mol": 1}
{"reaction": "CSC(Cl)CCCOO + hydrogen chloride, Cl → CSCCCCOO + chlorine, ClCl", "delta_h_kj_per_mol": 127, "gibbs_energy_of_reaction_kj_per_mol": 129}
{"reaction": "CSCCCC=O + water, O → CSCCCCOO", "delta_h_kj_per_mol": 250, "gibbs_energy_of_reaction_kj_per_mol": 300}
{"reaction": "OOCCCCSCCl + hydrogen chloride, Cl → CSCCCCOO + chlorine, ClCl", "delta_h_kj_per_mol": 126, "gibbs_energy_of_reaction_kj_per_mol": 121}
{"reaction": "CS(=O)CCCCOO + water, O → CSCCCCOO + hydrogen peroxide, OO", "delta_h_kj_per_mol": 238, "gibbs_energy_of_reaction_kj_per_mol": 229}
{"reaction": "CSCCCCO + dimethyl sulfoxide, CS(C)=O → CSCCCCOO + dimethyl sulfide, CSC", "delta_h_kj_per_mol": 188, "gibbs_energy_of_reaction_kj_per_mol": 190}